**Conformers (computed, gas phase, atoms numbered as in the SMILES, hydrogens last, from a machine-learned potential, ±0.4 kJ/mol)**

CC#C/C=C/[C@H]1C[C@@H]1[SiH3]

conformer	shape	energy above the lowest (kJ/mol)
1	C4-C5-C6-C7 -90°	0.00
2	C4-C5-C6-C7 19°	0.14
3	C4-C5-C6-C7 -35°	2.31

CC#C/C=C\[C@H]1C[C@H]1[SiH3]

conformer	shape	energy above the lowest (kJ/mol)
1	C4-C5-C6-C7 151°	0.00
2	C4-C5-C6-C7 41°	8.98